Computed bond strengths (isolated molecules, 298.15 K, from a machine-learned potential, ±2 kJ/mol)

COC(=O)CC(CC=O)NC(C)=O

| bond | radicals formed | bond dissociation enthalpy (kJ/mol) |
| --- | --- | --- |
| C-O | methyl radical, [CH3] + CC(=O)NC(CC=O)CC([O])=O | 371 |
| C-O | methoxy radical, C[O] + CC(=O)NC(C[C]=O)CC=O | 421 |
| C-C | CO[C]=O + [CH2]C(CC=O)NC(C)=O | 396 |
| C-C | [CH2]C(=O)OC + CC(=O)N[CH]CC=O | 335 |
| C-C | COC(=O)C[CH]NC(C)=O + [CH2]C=O | 320 |
| C-C | [CH2]C(CC(=O)OC)NC(C)=O + formyl radical, [CH]=O | 353 |
| C-N | COC(=O)C[CH]CC=O + CC([NH])=O | 407 |
| C-N | COC(=O)CC([NH])CC=O + acetyl radical, C[C]=O | 411 |
| C-C | COC(=O)CC(CC=O)N[C]=O + methyl radical, [CH3] | 369 |
| C-H | [CH2]OC(=O)CC(CC=O)NC(C)=O + hydrogen atom, [H] | 418 |
| C-H | COC(=O)[CH]C(CC=O)NC(C)=O + hydrogen atom, [H] | 399 |
| C-H | COC(=O)C[C](CC=O)NC(C)=O + hydrogen atom, [H] | 391 |
| C-H | COC(=O)CC([CH]C=O)NC(C)=O + hydrogen atom, [H] | 383 |
| C-H | COC(=O)CC(C[C]=O)NC(C)=O + hydrogen atom, [H] | 377 |
| N-H | COC(=O)CC(CC=O)[N]C(C)=O + hydrogen atom, [H] | 454 |
| C-H | [CH2]C(=O)NC(CC=O)CC(=O)OC + hydrogen atom, [H] | 413 |

N#CCC(C=O)Oc1ccccc1

| bond | radicals formed | bond dissociation enthalpy (kJ/mol) |
| --- | --- | --- |
| C-C | [C]#N + [CH2]C(C=O)Oc1ccccc1 | 496 |
| C-C | [CH2]C#N + O=C[CH]Oc1ccccc1 | 281 |
| C-C | N#CC[CH]Oc1ccccc1 + formyl radical, [CH]=O | 325 |
| C-O | N#CC[CH]C=O + phenoxy radical, [O]c1ccccc1 | 237 |
| C-O | N#CCC([O])C=O + phenyl radical, [c]1ccccc1 | 422 |
| C-H | N#C[CH]C(C=O)Oc1ccccc1 + hydrogen atom, [H] | 395 |
| C-H | N#CC[C](C=O)Oc1ccccc1 + hydrogen atom, [H] | 352 |
| C-H | N#CCC([C]=O)Oc1ccccc1 + hydrogen atom, [H] | 378 |
| C-H | N#CCC(C=O)Oc1[c]cccc1 + hydrogen atom, [H] | 469 |
| C-H | N#CCC(C=O)Oc1c[c]ccc1 + hydrogen atom, [H] | 472 |
| C-H | N#CCC(C=O)Oc1cc[c]cc1 + hydrogen atom, [H] | 477 |

C#CC1CCCCC1NC(C)=O

| bond | radicals formed | bond dissociation enthalpy (kJ/mol) |
| --- | --- | --- |
| C-C | [C]#C + CC(=O)NC1[CH]CCCC1 | 526 |
| C-N | C#CC1[CH]CCCC1 + CC([NH])=O | 411 |
| C-N | C#CC1CCCCC1[NH] + acetyl radical, C[C]=O | 407 |
| C-C | C#CC1CCCCC1N[C]=O + methyl radical, [CH3] | 370 |
| C-H | [C]#CC1CCCCC1NC(C)=O + hydrogen atom, [H] | 554 |
| C-H | C#C[C]1CCCCC1NC(C)=O + hydrogen atom, [H] | 368 |
| C-H | C#CC1[CH]CCCC1NC(C)=O + hydrogen atom, [H] | 420 |
| C-H | C#CC1C[CH]CCC1NC(C)=O + hydrogen atom, [H] | 417 |
| C-H | C#CC1CC[CH]CC1NC(C)=O + hydrogen atom, [H] | 414 |
| C-H | C#CC1CCC[CH]C1NC(C)=O + hydrogen atom, [H] | 418 |
| C-H | C#CC1CCCC[C]1NC(C)=O + hydrogen atom, [H] | 401 |
| N-H | C#CC1CCCCC1[N]C(C)=O + hydrogen atom, [H] | 451 |
| C-H | C#CC1CCCCC1NC([CH2])=O + hydrogen atom, [H] | 412 |

O=C(C=CCCO)CCO

| bond | radicals formed | bond dissociation enthalpy (kJ/mol) |
| --- | --- | --- |
| C-C | O=[C]CCO + [CH]=CCCO | 408 |
| C-C | [CH]=CC(=O)CCO + [CH2]CO | 429 |
| C-C | [CH2]C=CC(=O)CCO + [CH2]O | 291 |
| C-O | [CH2]CC=CC(=O)CCO + hydroxyl radical, [OH] | 397 |
| C-C | O=[C]C=CCCO + [CH2]CO | 360 |
| C-C | [CH2]C(=O)C=CCCO + [CH2]O | 347 |
| C-O | [CH2]CC(=O)C=CCCO + hydroxyl radical, [OH] | 402 |
| C-H | O=C([C]=CCCO)CCO + hydrogen atom, [H] | 457 |
| C-H | O=C(C=[C]CCO)CCO + hydrogen atom, [H] | 447 |
| C-H | O=C(C=C[CH]CO)CCO + hydrogen atom, [H] | 349 |
| C-H | O=C(C=CC[CH]O)CCO + hydrogen atom, [H] | 388 |
| O-H | [O]CCC=CC(=O)CCO + hydrogen atom, [H] | 444 |
| C-H | O=C([CH]CO)C=CCCO + hydrogen atom, [H] | 392 |
| C-H | O=C(C=CCCO)C[CH]O + hydrogen atom, [H] | 397 |
| O-H | [O]CCC(=O)C=CCCO + hydrogen atom, [H] | 451 |

c1ccc2c3c(ccc2c1)CCCCN3

| bond | radicals formed | bond dissociation enthalpy (kJ/mol) |
| --- | --- | --- |
| C-H | [c]1ccc2c3c(ccc2c1)CCCCN3 + hydrogen atom, [H] | 472 |
| C-H | [c]1ccc2ccc3c(c2c1)NCCCC3 + hydrogen atom, [H] | 471 |
| C-H | [c]1cccc2ccc3c(c12)NCCCC3 + hydrogen atom, [H] | 462 |
| C-H | [c]1cc2ccccc2c2c1CCCCN2 + hydrogen atom, [H] | 470 |
| C-H | [c]1cc2c(c3ccccc13)NCCCC2 + hydrogen atom, [H] | 475 |
| C-H | [c]1cccc2c3c(ccc12)CCCCN3 + hydrogen atom, [H] | 472 |
| C-H | [CH]1CCCNc2c1ccc1ccccc21 + hydrogen atom, [H] | 363 |
| C-H | [CH]1CCNc2c(ccc3ccccc23)C1 + hydrogen atom, [H] | 414 |
| C-H | [CH]1CCc2ccc3ccccc3c2NC1 + hydrogen atom, [H] | 420 |
| C-H | [CH]1CCCc2ccc3ccccc3c2N1 + hydrogen atom, [H] | 391 |
| N-H | c1ccc2c3c(ccc2c1)CCCC[N]3 + hydrogen atom, [H] | 364 |